Computed conformers (isolated molecules, atoms numbered as in the SMILES, hydrogens last, ±0.4 kJ/mol)

C/N=C(\C[C@H]1CO1)C1CCC1

conformer	shape	ΔE (kJ/mol)
1	N2-C3-C4-C5 90°; C3-C4-C5-C6 -21°; N2-C3-C8-C9 3°	0.00
2	N2-C3-C4-C5 -96°; C3-C4-C5-C6 -147°; N2-C3-C8-C9 -109°	1.53
3	N2-C3-C4-C5 92°; C3-C4-C5-C6 95°; N2-C3-C8-C9 4°	1.87
4	N2-C3-C4-C5 91°; C3-C4-C5-C6 100°; N2-C3-C8-C9 -103°	2.88
5	N2-C3-C4-C5 -97°; C3-C4-C5-C6 104°; N2-C3-C8-C9 -106°	4.24

NC(=O)[C@H]1C[C@H]2[C@H](S(N)(=O)=O)CCC[C@@]2(/N=C/n2ncnn2)CN1

conformer	shape	ΔE (kJ/mol)
1	H25-N1-C2-O3 180°; N1-C2-C4-C5 -143°; C6-C7-S8-N9 32°; C7-S8-N9-H32 -101°; C14-C15-N16-C17 7°	0.00
2	H25-N1-C2-O3 3°; N1-C2-C4-C5 -145°; C6-C7-S8-N9 -87°; C7-S8-N9-H32 93°; C14-C15-N16-C17 75°; hydrogen bond N9-H···N19 2.24 Å	6.10
3	H25-N1-C2-O3 4°; N1-C2-C4-C5 -141°; C6-C7-S8-N9 165°; C7-S8-N9-H32 126°; C14-C15-N16-C17 -5°	7.43
4	H25-N1-C2-O3 175°; N1-C2-C4-C5 -151°; C6-C7-S8-N9 -69°; C7-S8-N9-H32 129°; C14-C15-N16-C17 -169°	11.15
5	H25-N1-C2-O3 177°; N1-C2-C4-C5 -137°; C6-C7-S8-N9 50°; C7-S8-N9-H32 100°; C14-C15-N16-C17 -146°	16.05

NC(=O)[C@H]1C[C@H]2[C@@H](S(N)(=O)=O)CCC[C@]2(/N=C\n2ncnn2)CN1

conformer	shape	ΔE (kJ/mol)
1	H25-N1-C2-O3 3°; N1-C2-C4-C5 -158°; C6-C7-S8-N9 68°; C7-S8-N9-H32 129°; C14-C15-N16-C17 -48°	0.00
2	H25-N1-C2-O3 4°; N1-C2-C4-C5 -156°; C6-C7-S8-N9 68°; C7-S8-N9-H32 -105°; C14-C15-N16-C17 -58°	0.55
3	H25-N1-C2-O3 170°; N1-C2-C4-C5 -144°; C6-C7-S8-N9 -57°; C7-S8-N9-H32 -118°; C14-C15-N16-C17 -56°	3.85
4	H25-N1-C2-O3 10°; N1-C2-C4-C5 83°; C6-C7-S8-N9 -170°; C7-S8-N9-H32 117°; C14-C15-N16-C17 -60°	4.73